Electron affinities of radicals (computed, isolated molecules, 298.15 K, machine-learned potential, ±2 kJ/mol):

radical	anion	electron affinity (kJ/mol)
[CH2]C(=O)NN1CCOC(CC)C1	[CH2-]C(=O)NN1CCOC(CC)C1	167.8
CCC1CN([N]C(C)=O)CCO1	CCC1CN([N-]C(C)=O)CCO1	194.0
CCC1CN(C[O])CCO1	CCC1CN(C[O-])CCO1	214.3
[CH2]S(=O)(=O)N1CCOC(CC)C1	[CH2-]S(=O)(=O)N1CCOC(CC)C1	225.2